**Computed bonds broken and formed (isolated molecules, 298.15 K, bond dissociation enthalpies in kJ/mol, ±2 kJ/mol)**

CC(C)(C)C1CCCC(CN)N1 + S -> CC(C)(C)S + NCC1CCCCN1; broken C-C in CC(C)(C)C1CCCC(CN)N1 327.7, S-H in S 380.5; formed C-S in CC(C)(C)S 305.4, C-H in NCC1CCCCN1 378.6; ΔH 708.2 - 684.0 = 24.2 kJ/mol

CC(C)(C)C1CCCC(Cc2ccccc2)N1 + S -> Sc1ccccc1 + CC1CCCC(C(C)(C)C)N1; broken C-C in CC(C)(C)C1CCCC(Cc2ccccc2)N1 440.0, S-H in S 380.5; formed C-S in Sc1ccccc1 366.4, C-H in CC1CCCC(C(C)(C)C)N1 427.3; ΔH 820.5 - 793.7 = 26.8 kJ/mol

CC(C)(C)C1CCCC(N)N1 + [H][H] -> NC1CCCCN1 + CC(C)C; broken C-C in CC(C)(C)C1CCCC(N)N1 327.9, H-H in [H][H] 435.4; formed C-H in NC1CCCCN1 384.3, C-H in CC(C)C 404.9; ΔH 763.3 - 789.2 = -25.9 kJ/mol

CC(C)(C)C1CCCC([N+](=O)[O-])N1 + [H][H] -> CC(C)C + O=[N+]([O-])C1CCCCN1; broken C-C in CC(C)(C)C1CCCC([N+](=O)[O-])N1 337.7, H-H in [H][H] 435.4; formed C-H in CC(C)C 404.9, C-H in O=[N+]([O-])C1CCCCN1 392.8; ΔH 773.1 - 797.7 = -24.6 kJ/mol